Enthalpies of homolysis (calculated, gas phase, 298.15 K, some bonds left out, ±0.5 kcal/mol)

**CC(=O)c1ccccc1Cl**

bond: radicals formed; enthalpy of homolysis (kcal/mol)
C-H: CC(=O)c1ccc[c]c1Cl + [H]; 114.3
C-H: CC(=O)c1c[c]ccc1Cl + [H]; 113.5
C-H: CC(=O)c1cc[c]cc1Cl + [H]; 113.1
C-H: CC(=O)c1[c]cccc1Cl + [H]; 112.9
C-C: C[C]=O + Clc1[c]cccc1; 95.3
C-H: [CH2]C(=O)c1ccccc1Cl + [H]; 95.2
C-Cl: CC(=O)c1[c]cccc1 + [Cl]; 91.8
C-C: [CH3] + O=[C]c1ccccc1Cl; 83.1

**CC(N)(O)C(N)=O**

N-H: CC(N)(O)C([NH])=O + [H]; 116.0
O-H: CC(N)([O])C(N)=O + [H]; 107.9
C-N: CC(N)(O)[C]=O + [NH2]; 104.1
C-H: [CH2]C(N)(O)C(N)=O + [H]; 103.1
N-H: CC([NH])(O)C(N)=O + [H]; 102.9
C-O: C[C](N)C(N)=O + [OH]; 87.1
C-C: C[C](N)O + N[C]=O; 86.4
C-N: C[C](O)C(N)=O + [NH2]; 79.5
C-C: [CH3] + N[C](O)C(N)=O; 76.9

**CC(=O)NC1CCCC(OC(C)=O)O1**

N-H: CC(=O)[N]C1CCCC(OC(C)=O)O1 + [H]; 109.9
C-H: CC(=O)NC1CC[CH]C(OC(C)=O)O1 + [H]; 100.9
C-H: CC(=O)NC1[CH]CCC(OC(C)=O)O1 + [H]; 100.8
C-H: CC(=O)NC1C[CH]CC(OC(C)=O)O1 + [H]; 99.7
C-H: [CH2]C(=O)NC1CCCC(OC(C)=O)O1 + [H]; 99.1
C-H: [CH2]C(=O)OC1CCCC(NC(C)=O)O1 + [H]; 98.6
C-O: CC(=O)NC1CCCC([O])O1 + C[C]=O; 97.8
C-H: CC(=O)NC1CCC[C](OC(C)=O)O1 + [H]; 97.6
C-N: CC([NH])=O + CC(=O)OC1CCC[CH]O1; 97.4
C-N: C[C]=O + CC(=O)OC1CCCC([NH])O1; 95.1
C-C: CC(=O)NC1CCCC(O[C]=O)O1 + [CH3]; 94.2
C-H: CC(=O)N[C]1CCCC(OC(C)=O)O1 + [H]; 94.1
C-O: CC(=O)NC1CCC[CH]O1 + CC([O])=O; 91.5
C-C: [CH3] + CC(=O)OC1CCCC(N[C]=O)O1; 88.6

**CS(=O)(=O)N1CCOC(C(N)=O)C1**

C-H: [CH2]S(=O)(=O)N1CCOC(C(N)=O)C1 + [H]; 103.6
C-N: CS(=O)(=O)N1CCOC([C]=O)C1 + [NH2]; 103.2
C-H: CS(=O)(=O)N1C[CH]OC(C(N)=O)C1 + [H]; 98.7
C-H: CS(=O)(=O)N1[CH]COC(C(N)=O)C1 + [H]; 97.0
C-H: CS(=O)(=O)N1[CH]C(C(N)=O)OCC1 + [H]; 95.7
C-C: CS(=O)(=O)N1C[CH]OCC1 + N[C]=O; 87.0
C-S: [CH3] + NC(=O)C1CN([S](=O)=O)CCO1; 74.2
N-S: C[S](=O)=O + NC(=O)C1C[N]CCO1; 71.6

**O=C1CCC(O)CC1O**

O-H: [O]C1CCC(=O)C(O)C1 + [H]; 106.5
O-H: [O]C1CC(O)CCC1=O + [H]; 106.4
C-H: O=C1CCC(O)[CH]C1O + [H]; 100.1
C-H: O=C1C[CH]C(O)CC1O + [H]; 99.9
C-O: O=C1CC[CH]CC1O + [OH]; 95.7
C-H: O=C1CC[C](O)CC1O + [H]; 94.8
C-H: O=C1[CH]CC(O)CC1O + [H]; 93.2
C-O: O=C1[CH]CC(O)CC1 + [OH]; 90.3
C-H: O=C1CCC(O)C[C]1O + [H]; 78.7

**NC(=O)Cc1ncon1**

C-H: NC(=O)Cc1n[c]on1 + [H]; 119.3
N-H: [NH]C(=O)Cc1ncon1 + [H]; 115.1
C-C: [CH2]C(N)=O + [c]1ncon1; 109.5
C-N: [NH2] + O=[C]Cc1ncon1; 101.2
C-H: NC(=O)[CH]c1ncon1 + [H]; 89.1
C-C: N[C]=O + [CH2]c1ncon1; 79.1

**O=[N+]([O-])C1CSCS1**

C-H: O=[N+]([O-])C1[CH]SCS1 + [H]; 88.8
C-H: O=[N+]([O-])C1CS[CH]S1 + [H]; 88.2
C-H: O=[N+]([O-])[C]1CSCS1 + [H]; 85.9
C-N: O=[N+][O-] + [CH]1CSCS1; 50.1

**C1=CC(C2CC2)CCC1**

C-H: [C]1=CCCCC1C1CC1 + [H]; 109.8
C-H: [C]1=CC(C2CC2)CCC1 + [H]; 109.0
C-H: [CH]1CC1C1C=CCCC1 + [H]; 108.8
C-H: C1=CC([C]2CC2)CCC1 + [H]; 107.0
C-H: [CH]1CCC=CC1C1CC1 + [H]; 99.2
C-H: [CH]1CC=CC(C2CC2)C1 + [H]; 98.7
C-H: [CH]1C=CC(C2CC2)CC1 + [H]; 83.8
C-C: [CH]1C=CCCC1 + [CH]1CC1; 82.8
C-H: C1=C[C](C2CC2)CCC1 + [H]; 81.2